Acidities, computed (gas phase, 298.15 K, machine-learned potential, ±2 kJ/mol):

N#Cc1cc2ccc(CO)cc2o1

ion formed: atom | deprotonation enthalpy (kJ/mol)
N#Cc1cc2ccc(C[O-])cc2o1: O | 1503.2

N#Cc1cc2ccc(N)cc2o1

N#Cc1cc2ccc([NH-])cc2o1: N | 1464.1